# Computed heats of reaction (isolated molecules, 298.15 K, from a machine-learned potential, ±0.6 kcal/mol)

| reaction | type | heat of reaction (kcal/mol) | Gibbs energy of reaction (kcal/mol) | log10 K |
| --- | --- | --- | --- | --- |
| C=C(C)C1=NNCC1 + bromine, BrBr -> CC(Br)(CBr)C1=NNCC1 | addition of bromine to the C=C bond | -25.3 | -13.7 | 10.1 |
| C=C(C)C1=NNCC1 + hydrogen, [H][H] -> CC(C)C1=NNCC1 | hydrogenation of the C=C bond | -24.4 | -15.8 | 11.6 |
| C=C(C)C1=NNCC1 + water, O -> CC(CO)C1=NNCC1 | addition of water to the C=C bond | -5.2 | 6.3 | -4.7 |
| C=C(C)C1=NNCC1 + hydrogen chloride, Cl -> CC(C)(Cl)C1=NNCC1 | addition of hydrogen chloride to the C=C bond | -12.9 | -2.0 | 1.5 |
| CC(=O)OC1CC1Br + hydrogen, [H][H] -> CC(=O)OCCCBr | opening of the three-membered ring with hydrogen | -40.9 | -32.6 | 23.9 |
| CC(=O)OC1CC1Br + water, O -> acetic acid, CC(=O)O + OC1CC1Br | hydrolysis of the C(=O)-O bond | 1.7 | 0.5 | -0.4 |
| CC(=O)OC1CC1Br + chlorine, ClCl -> CC(=O)OC1(Cl)CC1Br + hydrogen chloride, Cl | chlorination of a saturated carbon | -26.9 | -25.6 | 18.8 |
| CC(=O)OC1CC1Br + hydrogen chloride, Cl -> CC(=O)OC1CC1Cl + hydrogen bromide, Br | exchange of bromine for chlorine | 1.8 | 1.7 | -1.3 |
| COC(=O)C=C=CCS + methane, C -> CC=C=CC(=O)OC + methanethiol, CS | exchange of groups with methane | 3.2 | 0.8 | -0.6 |
| COC(=O)C=C=CCS + hydrogen, [H][H] -> COC(=O)CC=CCS | hydrogenation of the C=C bond | -39.7 | -30.9 | 22.6 |
| COC(=O)C=C=CCS + hydrogen chloride, Cl -> COC(=O)C(Cl)C=CCS | addition of hydrogen chloride to the C=C bond | -21.2 | -10.5 | 7.7 |
| COC(=O)C=C=CCS + water, O -> COC(=O)C=CC(O)CS | addition of water to the C=C bond | -22.5 | -10.8 | 8.0 |
| C#CCC(=O)COC + hydrogen cyanide, C#N -> C#CCC(O)(C#N)COC | addition of hydrogen cyanide to the carbonyl group | -14.1 | -2.6 | 1.9 |
| C#CCC(=O)COC + methane, C -> ethylacetylene, C#CCC + COCC=O | exchange of groups with methane | 8.0 | 5.7 | -4.1 |
| C#CCC(=O)COC + water, O -> C#CCC(O)(O)COC | hydration of the carbonyl group | -9.2 | 3.0 | -2.2 |
| C#CCC(=O)COC + hydrogen, [H][H] -> C#CCC(O)COC | hydrogenation of the C=O bond | -19.5 | -10.4 | 7.6 |
| N#CC1SCC1C(F)F + chlorine, ClCl -> N#CC1SC(Cl)C1C(F)F + hydrogen chloride, Cl | chlorination of a saturated carbon | -28.1 | -27.5 | 20.2 |
| N#CC1SCC1C(F)F + chlorine, ClCl -> N#CC1SCC1(Cl)C(F)F + hydrogen chloride, Cl | chlorination of a saturated carbon | -26.4 | -25.3 | 18.5 |
| N#CC1SCC1C(F)F + water, O -> NC(=O)C1SCC1C(F)F | addition of water to the C≡N bond | -22.6 | -11.2 | 8.2 |
| N#CC1SCC1C(F)F + methane, C -> CC1CSC1C#N + FCF | exchange of groups with methane | 5.6 | 3.9 | -2.8 |
| NC(CBr)CC=O + hydrogen peroxide, OO -> NC(CBr)CC(=O)O + water, O | oxidation of the C(=O)-H group with hydrogen peroxide | -89.1 | -87.7 | 64.3 |
| NC(CBr)CC=O + hydroxylamine, NO -> NC(CBr)CC=NO + water, O | oxime formation | -12.0 | -10.6 | 7.8 |
| NC(CBr)CC=O + methanol, CO -> COC(O)CC(N)CBr | addition of methanol to the carbonyl group | -11.3 | 1.2 | -0.9 |
| NC(CBr)CC=O + methylamine, CN -> CN=CCC(N)CBr + water, O | imine formation with methylamine | -5.2 | -3.5 | 2.6 |
| CC=CC(=O)CCCO + methylamine, CN -> CC=CC(CCCO)=NC + water, O | imine formation with methylamine | -1.0 | -0.1 | 0.1 |
| CC=CC(=O)CCCO + methanol, CO -> CC=CC(O)(CCCO)OC | addition of methanol to the carbonyl group | -4.5 | 7.8 | -5.7 |
| CC=CC(=O)CCCO + water, O -> CC=CC(O)(O)CCCO | hydration of the carbonyl group | -1.6 | 10.5 | -7.7 |
| CC=CC(=O)CCCO + hydrogen, [H][H] -> CCCC(=O)CCCO | hydrogenation of the C=C bond | -27.0 | -18.6 | 13.6 |
| C=CC(=O)OCC1CO1 + hydrogen bromide, Br -> O=C(CCBr)OCC1CO1 | addition of hydrogen bromide to the C=C bond | -16.1 | -5.1 | 3.8 |
| C=CC(=O)OCC1CO1 + water, O -> acrylic acid, C=CC(=O)O + hydroxymethyloxirane, OCC1CO1 | hydrolysis of the C(=O)-O bond | 2.2 | 1.2 | -0.9 |
| C=CC(=O)OCC1CO1 + hydrogen bromide, Br -> CC(Br)C(=O)OCC1CO1 | addition of hydrogen bromide to the C=C bond | -15.5 | -4.5 | 3.3 |
| C=CC(=O)OCC1CO1 + bromine, BrBr -> O=C(OCC1CO1)C(Br)CBr | addition of bromine to the C=C bond | -24.8 | -13.5 | 9.9 |